# Isomers of C9H20N4O, computed (gas phase, 298.15 K, ±0.01 eV)

| isomer | ΔH relative to the lowest isomer listed (eV) |
| --- | --- |
| N[C@H]1C[C@H](OC[C@@H]2CCCCN2)NN1 | 0.153 |
| N[C@H]1C[C@H](OC[C@H]2CCCCN2)NN1 | 0.067 |
| N[C@H]1C[C@@H](OC[C@H]2CCCCN2)NN1 | 0.012 |
| N[C@H]1C[C@@H](OC[C@@H]2CCCCN2)NN1 | 0.000 |